# Computed geometry and vibrations (gas phase, Å, at the energy minimum)

## CC(=O)O/C=C/c1ccc(C(F)(F)F)cc1, C11H9F3O2

25
CC(=O)O/C=C/c1ccc(C(F)(F)F)cc1 C11H9F3O2
C 1.05 -0.44 -1.75
O 1.11 0.32 2.97
H 2.00 1.37 5.16
O -0.77 0.30 4.23
C -0.90 -0.33 -3.15
C -1.05 0.27 -0.82
H 2.07 0.11 0.64
C 0.99 0.12 0.65
C 0.31 -0.01 -0.64
F -2.85 -0.72 -4.41
F -1.42 0.67 -5.21
C -1.54 -0.46 -4.50
C 0.36 0.20 1.82
H 2.05 -0.38 5.31
H -0.71 0.18 1.97
H 0.83 0.55 6.22
C 0.46 -0.60 -2.99
H -1.64 0.63 0.01
C -1.65 0.11 -2.06
H -2.70 0.33 -2.18
C 0.43 0.36 4.15
H 2.10 -0.66 -1.63
H 1.04 -0.94 -3.84
F -0.98 -1.44 -5.22
C 1.39 0.48 5.29

Vibrational wavenumbers, cm⁻¹: 5, 24, 39, 56, 74, 89, 114, 161, 200, 207, 248, 295, 366, 394, 407, 424, 436, 502, 521, 585, 595, 605, 644, 658, 662, 751, 772, 836, 845, 851, 876, 953, 963, 979, 991, 1012, 1035, 1072, 1092, 1127, 1147, 1176, 1205, 1208, 1235, 1257, 1316, 1321, 1345, 1352, 1360, 1411, 1445, 1480, 1487, 1560, 1621, 1667, 1713, 1822, 3068, 3142, 3177, 3184, 3186, 3192, 3211, 3213, 3233
Zero-point energy: 113.2 kcal/mol
Entropy at 298.15 K (vibrations below 60 cm^-1 counted as 60): 522.8 J/(mol K)
Rotational constants (GHz): 1.958, 0.159, 0.152

## Cc1ccc([SiH2]CCc2ccccc2)cc1, C15H18Si

34
Cc1ccc([SiH2]CCc2ccccc2)cc1 C15H18Si
C 1.19 -0.20 1.22
H -3.19 -0.49 -1.63
H -0.38 1.16 1.76
H -2.42 -3.31 0.63
C -1.88 -3.23 1.58
C -1.07 -0.62 -1.91
C -2.22 1.41 -1.35
C 1.50 2.17 -1.55
H 2.75 3.24 -0.15
H -3.14 1.94 -1.14
H 2.48 -1.85 0.71
H -2.10 -0.56 2.00
C -1.09 -0.84 1.73
C 0.50 -2.53 1.13
H 3.66 0.45 0.32
H 1.10 3.04 0.39
C -2.25 0.05 -1.63
H -1.46 -4.21 1.80
H -1.08 -1.68 -2.12
C 0.19 1.43 -1.61
C -0.11 0.13 1.59
H 1.06 -0.47 -2.11
H 1.40 3.09 -2.13
C -0.80 -2.19 1.49
C 1.48 -1.55 1.00
H 0.75 -3.57 0.95
C -1.01 2.09 -1.34
Si 2.50 1.10 0.96
C 0.14 0.06 -1.90
C 1.92 2.53 -0.12
H -2.61 -2.99 2.35
H -0.99 3.15 -1.13
H 2.28 1.58 -2.03
H 2.93 1.67 2.26

Vibrational wavenumbers, cm⁻¹: 18, 36, 49, 57, 62, 73, 126, 164, 185, 222, 283, 325, 347, 351, 372, 399, 410, 472, 489, 536, 591, 617, 628, 646, 662, 704, 711, 719, 757, 763, 804, 811, 825, 854, 859, 899, 924, 941, 959, 965, 983, 986, 1000, 1008, 1014, 1020, 1041, 1050, 1062, 1090, 1129, 1137, 1143, 1172, 1187, 1198, 1211, 1236, 1245, 1294, 1297, 1336, 1343, 1357, 1370, 1415, 1422, 1447, 1487, 1495, 1497, 1502, 1532, 1540, 1602, 1632, 1652, 1653, 2219, 2221, 3016, 3028, 3034, 3062, 3074, 3100, 3127, 3155, 3158, 3160, 3169, 3174, 3177, 3181, 3191, 3202
Zero-point energy: 177.1 kcal/mol
Entropy at 298.15 K (vibrations below 60 cm^-1 counted as 60): 532.4 J/(mol K)
Rotational constants (GHz): 0.627, 0.470, 0.321

## CCS(=O)(=O)O, C2H6O3S

12
CCS(=O)(=O)O C2H6O3S
C 0.30 0.33 -1.38
O 0.98 0.25 1.66
H -0.38 1.17 -1.44
H -1.20 -1.11 -0.73
H 0.46 -1.57 -0.31
H 1.05 1.21 1.71
O -1.22 1.13 1.13
H 1.28 0.68 -1.08
O -0.95 -1.17 2.02
H 0.39 -0.10 -2.38
S -0.50 -0.10 1.20
C -0.22 -0.72 -0.43

Vibrational wavenumbers, cm⁻¹: 99, 204, 214, 235, 332, 382, 461, 500, 553, 733, 778, 857, 1000, 1071, 1092, 1145, 1216, 1277, 1332, 1417, 1440, 1463, 1506, 1516, 3059, 3077, 3130, 3140, 3152, 3802
Zero-point energy: 57.4 kcal/mol
Entropy at 298.15 K (vibrations below 60 cm^-1 counted as 60): 341.5 J/(mol K)
Rotational constants (GHz): 4.630, 2.525, 2.451